**Enthalpies of homolysis of NCc1cnncn1 (computed, isolated molecules, 298.15 K, ±0.5 kcal/mol)**

bond: radicals formed, enthalpy of homolysis (kcal/mol)
C-H: NCc1cnn[c]n1 + [H], 109.8
C-H: NCc1[c]nncn1 + [H], 108.0
N-H: [NH]Cc1cnncn1 + [H], 100.0
C-C: [CH2]N + [c]1cnncn1, 91.2
C-N: [NH2] + [CH2]c1cnncn1, 75.0
C-H: N[CH]c1cnncn1 + [H], 72.9